**Isomers, computed (gas phase, 298.15 K, ±1 kJ/mol)**

C8H12F3OP

isomer                              relative enthalpy (kJ/mol)
CP(C)[C@@H]1CC[C@H](C(F)(F)F)C1=O   0.0
CP(C)[C@@H]1CC[C@@H](C(F)(F)F)C1=O  0.9

C6H8N2

isomer          relative enthalpy (kJ/mol)
N#CC/C=C\C=C\N  6.6
N#CC/C=C\C=C/N  7.1
N#CC/C=C/C=C\N  0.8
N#CC/C=C/C=C/N  0.0

C8H12O5

isomer                             relative enthalpy (kJ/mol)
COC(=O)[C@@H]1C[C@@H](OC(C)=O)CO1  2.9
COC(=O)[C@@H]1C[C@H](OC(C)=O)CO1   0.0

C8H9N5O4

isomer                                    relative enthalpy (kJ/mol)
O=C(O)O/N=C(\CC(=O)c1ncn[nH]1)[C@@H]1CN1  0.8
O=C(O)O/N=C(/CC(=O)c1ncn[nH]1)[C@@H]1CN1  0.0